# Tautomeric equilibria, calculated (gas phase, 298.15 K, machine-learned potential, ±0.6 kcal/mol)

| tautomer A | tautomer B | ΔH (A to B) (kcal/mol) | ΔG (A to B) (kcal/mol) | B at equilibrium (%) |
| --- | --- | --- | --- | --- |
| C=C(O)OCC(OC)(OC)C(=O)OC | COC(=O)C(COC(C)=O)(OC)OC | -26.5 | -26.6 | >99 |